Dissociation curves of NC1CCCC1 and NC=O, N···C (calculated, gas phase, molecules kept rigid in the shapes that they have in contact, zero with the same shapes far apart, ±0.4 kJ/mol)

distance (Å): energy (kJ/mol)
2.81: -9
3.01: -20
3.21: -23
3.41: -21
3.61: -19
3.91: -14
4.21: -11
4.71: -7
5.21: -4
6.21: -2
7.21: -1
9.21: 0